Relaxed molecules: calculated positions (Å); atoms in the order of the SMILES, hydrogens last

C=C(CN)CO/C=C/C(C)=O:

C1: at (1.858, 0.083, -2.860)
C2: at (1.318, -0.542, -1.814)
C3: at (1.729, -1.925, -1.401)
N4: at (0.581, -2.829, -1.487)
C5: at (0.227, 0.095, -1.014)
O6: at (0.688, 0.210, 0.337)
C7: at (-0.184, 0.713, 1.220)
C8: at (-1.439, 1.133, 0.985)
C9: at (-2.299, 1.669, 2.048)
C10: at (-1.769, 1.765, 3.460)
O11: at (-3.432, 2.034, 1.787)
H12: at (1.553, 1.081, -3.140)
H13: at (2.620, -0.395, -3.462)
H14: at (2.048, -1.899, -0.358)
H15: at (2.588, -2.235, -2.004)
H16: at (0.796, -3.718, -1.057)
H17: at (0.357, -3.015, -2.456)
H18: at (-0.666, -0.533, -1.023)
H19: at (-0.017, 1.086, -1.399)
H20: at (0.255, 0.751, 2.207)
H21: at (-1.889, 1.100, 0.004)
H22: at (-1.485, 0.782, 3.836)
H23: at (-2.548, 2.181, 4.091)
H24: at (-0.889, 2.406, 3.500)

N#CCCC(=O)/N=C\Br:

N1: at (-3.527, -0.566, 1.520)
C2: at (-2.682, -0.606, 0.732)
C3: at (-1.597, -0.631, -0.245)
C4: at (-0.460, 0.294, 0.174)
C5: at (0.653, 0.270, -0.839)
O6: at (0.628, -0.351, -1.867)
N7: at (1.726, 1.133, -0.518)
C8: at (2.739, 0.746, 0.101)
Br9: at (3.026, -1.028, 0.749)
H10: at (-1.985, -0.334, -1.218)
H11: at (-1.234, -1.652, -0.348)
H12: at (-0.050, 0.001, 1.143)
H13: at (-0.804, 1.323, 0.283)
H14: at (3.567, 1.403, 0.335)

CN(C)c1ccc([S@](C)=O)cc1:

C1: at (-0.080, -2.285, 2.402)
N2: at (0.767, -1.772, 1.345)
C3: at (2.192, -1.956, 1.524)
C4: at (0.338, -0.653, 0.654)
C5: at (-1.006, -0.235, 0.713)
C6: at (-1.441, 0.862, -0.013)
C7: at (-0.554, 1.566, -0.817)
S8: at (-1.091, 2.993, -1.740)
C9: at (-1.802, 2.088, -3.124)
O10: at (0.124, 3.657, -2.271)
C11: at (0.782, 1.194, -0.865)
C12: at (1.225, 0.100, -0.136)
H13: at (-1.039, -2.613, 2.003)
H14: at (0.403, -3.151, 2.846)
H15: at (-0.268, -1.547, 3.189)
H16: at (2.690, -2.064, 0.562)
H17: at (2.358, -2.871, 2.085)
H18: at (2.660, -1.124, 2.063)
H19: at (-1.715, -0.758, 1.334)
H20: at (-2.476, 1.172, 0.062)
H21: at (-2.174, 2.828, -3.830)
H22: at (-1.014, 1.487, -3.574)
H23: at (-2.617, 1.461, -2.764)
H24: at (1.466, 1.780, -1.463)
H25: at (2.271, -0.160, -0.183)

CP(C)CCCOC(F)(F)F:

C1: at (-3.235, -0.321, -0.519)
P2: at (-1.693, -0.903, -1.328)
C3: at (-1.402, -2.417, -0.328)
C4: at (-0.507, 0.242, -0.501)
C5: at (0.941, -0.032, -0.890)
C6: at (1.909, 0.957, -0.288)
O7: at (1.860, 0.784, 1.143)
C8: at (2.642, 1.610, 1.842)
F9: at (3.938, 1.481, 1.531)
F10: at (2.334, 2.900, 1.650)
F11: at (2.496, 1.339, 3.126)
H12: at (-3.135, -0.288, 0.567)
H13: at (-3.486, 0.674, -0.883)
H14: at (-4.057, -0.989, -0.778)
H15: at (-1.452, -2.209, 0.743)
H16: at (-0.427, -2.842, -0.563)
H17: at (-2.156, -3.162, -0.579)
H18: at (-0.628, 0.187, 0.583)
H19: at (-0.778, 1.256, -0.810)
H20: at (1.049, 0.016, -1.975)
H21: at (1.238, -1.037, -0.583)
H22: at (1.624, 1.981, -0.528)
H23: at (2.928, 0.775, -0.627)